**Computed conformers of CP(C)c1cc(C(=O)F)nc(C(F)F)c1[C@H](N)C(F)(F)F (isolated molecules, atoms numbered as in the SMILES, hydrogens last, ±0.004 eV)**

conformer: shape, energy above the lowest (eV)
1: C1-P2-C4-C5 45°; C5-C6-C7-O8 0°; N10-C11-C12-F13 -120°; C11-C15-C16-N17 -128°; C15-C16-N17-H31 164°, 0.000
2: C1-P2-C4-C5 -57°; C5-C6-C7-O8 180°; N10-C11-C12-F13 -120°; C11-C15-C16-N17 -128°; C15-C16-N17-H31 -75°, 0.042
3: C1-P2-C4-C5 66°; C5-C6-C7-O8 0°; N10-C11-C12-F13 79°; C11-C15-C16-N17 39°; C15-C16-N17-H31 167°, 0.091
4: C1-P2-C4-C5 -59°; C5-C6-C7-O8 0°; N10-C11-C12-F13 -7°; C11-C15-C16-N17 -125°; C15-C16-N17-H31 -70°, 0.163